A distorted molecule, computed positions (Å) and forces (kcal/mol/Å, ±0.2). Atoms in the order of the SMILES, hydrogens last

# CN(C)/C=C\Cl

Energy above the relaxed shape: 52.7 kcal/mol

14
positions, forces
C 0.046 -1.638 -0.012 -90.8 -23.1 192.5
N 0.412 -0.347 0.236 -7.7 83.0 -26.3
C 0.815 0.131 -1.077 -86.4 -25.3 -30.2
C -0.515 0.453 0.979 55.5 -7.8 -68.8
C -0.810 1.745 0.858 -37.1 32.2 52.9
Cl -0.140 3.065 -0.088 -7.2 -22.4 7.3
H 0.807 -2.242 -0.140 83.0 -67.7 -28.8
H -0.387 -1.990 1.199 28.3 5.1 -70.2
H -0.829 -1.839 -0.482 -54.3 -7.5 -56.6
H 1.463 -0.585 -1.437 38.6 -28.0 -20.6
H 1.238 1.018 -0.974 48.3 89.2 1.5
H -0.018 0.238 -1.945 27.0 -7.1 50.8
H -0.950 -0.147 1.699 -27.5 -14.2 35.3
H -1.539 2.101 1.679 30.1 -6.5 -38.8